Computed reaction enthalpies from bond strengths (gas phase, 298.15 K, bond dissociation enthalpies in kJ/mol, machine-learned potential, ±2 kJ/mol)

CCc1ncccc1N + BrBr → Br + CC(Br)c1ncccc1N; broken H-C in CCc1ncccc1N 365, Br-Br in BrBr 192; formed H-Br in Br 365, C-Br in CC(Br)c1ncccc1N 253; ΔH 557 - 618 = -61 kJ/mol